## Enthalpies of isomers, computed (gas phase, 298.15 K)

### C6H7ClO2 (±0.19 kcal/mol)

| isomer | relative enthalpy (kcal/mol) |
| --- | --- |
| O=C[C@@H](Cl)/C=C\[C@@H]1CO1 | 1.2 |
| O=C[C@@H](Cl)/C=C\[C@H]1CO1 | 0.6 |
| O=C[C@@H](Cl)/C=C/[C@@H]1CO1 | 0.0 |
| O=C[C@@H](Cl)/C=C/[C@H]1CO1 | 0.0 |

### C10H12O2S (±0.6 kcal/mol)

| isomer | relative enthalpy (kcal/mol) |
| --- | --- |
| C#CC/C=C/S[C@@H](C=C)C(=O)OC | 74.2 |
| C#CC[C@H]1C=C[C@@H](S(C)(=O)=O)C=C1 | 68.5 |
| C=C[C@@H](C#CC)S/C=C\C(=O)OC | 66.0 |
| C[S@@](=O)[C@H]1O[C@@H]1Cc1ccccc1 | 50.0 |
| C[S@@](=O)/C=C/OCc1ccccc1 | 45.9 |
| C=CCCOC(=S)Cc1ccco1 | 44.9 |
| C[S@@](=O)CC(=O)Cc1ccccc1 | 21.6 |
| OCCC(=S)OCc1ccccc1 | 18.7 |
| COc1ccc(CC(=O)CS)cc1 | 17.2 |
| O=C(O)C[C@@H]1CC[C@H]1c1cccs1 | 9.8 |
| CCC(=O)CCC(=O)c1cccs1 | 5.5 |
| O=C(CS)OCCc1ccccc1 | 0.0 |

### C10H12O (±0.5 kcal/mol)

| isomer | relative enthalpy (kcal/mol) |
| --- | --- |
| C#CC[C@@H]1CC[C@@H](C=C)C1=O | 56.8 |
| C=C[C@@H](CO)c1ccccc1 | 21.4 |
| C/C=C/c1cccc(CO)c1 | 17.1 |
| CC/C=C/c1cccc(O)c1 | 12.8 |
| CC(=O)c1cccc(C)c1C | 0.0 |

### C12H14O3S (±0.7 kcal/mol)

| isomer | relative enthalpy (kcal/mol) |
| --- | --- |
| C=CO[C@@H](/C=C/S(C)(=O)=O)c1ccccc1 | 17.1 |
| C=C[C@@H](O/C=C/S(C)(=O)=O)c1ccccc1 | 15.7 |
| C=C[C@@H](O/C=C\c1ccccc1)S(C)(=O)=O | 15.5 |
| COc1ccc(/C=C/C=C/S(C)(=O)=O)cc1 | 10.2 |
| CS(=O)(=O)[C@@H](C=O)/C=C/Cc1ccccc1 | 0.0 |

### C7H10N2O2 (±0.2 kcal/mol)

| isomer | relative enthalpy (kcal/mol) |
| --- | --- |
| CO/C(CC#N)=N\C[C@@H]1CO1 | 5.2 |
| CO/C(CC#N)=N/C[C@@H]1CO1 | 0.0 |

### C13H13NO3S (±0.8 kcal/mol)

| isomer | relative enthalpy (kcal/mol) |
| --- | --- |
| C=C[C@@H](S/C=C/c1ccc([N+](=O)[O-])cc1)[C@@H]1CO1 | 85.2 |
| C[S@@](=O)/C=C/C=C/C=C/c1ccc([N+](=O)[O-])cc1 | 75.2 |
| C[S@@](=O)[C@H]1C=C[C@@H](c2ccc([N+](=O)[O-])cc2)C=C1 | 63.5 |
| C=C[C@@H](O/C=C\c1ccc(C#N)cc1)S(C)(=O)=O | 15.4 |
| C=C(CO/C=C\c1ccc(C#N)cc1)S(C)(=O)=O | 15.2 |
| C=C[C@@H](OC(=O)Cc1ccc(C#N)cc1)[S@](C)=O | 0.0 |